Conformers of C#C[C@]1(P(C)C)C[C@@H]2CCC[C@@H]2CCN1 (computed, isolated molecules, atoms numbered as in the SMILES, hydrogens last, machine-learned potential, ±0.1 kcal/mol):

| conformer | shape | energy above the lowest (kcal/mol) |
| --- | --- | --- |
| 1 | C2-C3-P4-C5 58° | 0.00 |
| 2 | C2-C3-P4-C5 51° | 0.04 |
| 3 | C2-C3-P4-C5 -61° | 0.84 |
| 4 | C2-C3-P4-C5 174° | 1.37 |